Computed conformers (gas phase, atoms numbered as in the SMILES, hydrogens last, from a machine-learned potential, ±0.004 eV)

COC[C@H](Cl)CCC#N:

conformer,shape,relative energy (eV)
1,C1-O2-C3-C4 179°; O2-C3-C4-Cl5 -177°; C3-C4-C6-C7 -178°; C4-C6-C7-C8 60°,0.000
2,C1-O2-C3-C4 -173°; O2-C3-C4-Cl5 180°; C3-C4-C6-C7 61°; C4-C6-C7-C8 -75°,0.006
3,C1-O2-C3-C4 180°; O2-C3-C4-Cl5 -175°; C3-C4-C6-C7 -176°; C4-C6-C7-C8 177°,0.017
4,C1-O2-C3-C4 -176°; O2-C3-C4-Cl5 71°; C3-C4-C6-C7 -173°; C4-C6-C7-C8 61°,0.024
5,C1-O2-C3-C4 178°; O2-C3-C4-Cl5 176°; C3-C4-C6-C7 54°; C4-C6-C7-C8 177°,0.033

COC[C@H](Cl)CCc1ccccc1:

conformer,shape,relative energy (eV)
1,C1-O2-C3-C4 -179°; O2-C3-C4-Cl5 -175°; C3-C4-C6-C7 -176°; C4-C6-C7-C8 175°; C6-C7-C8-C9 -96°,0.000
2,C1-O2-C3-C4 -177°; O2-C3-C4-Cl5 -178°; C3-C4-C6-C7 69°; C4-C6-C7-C8 -66°; C6-C7-C8-C9 120°,0.001
3,C1-O2-C3-C4 177°; O2-C3-C4-Cl5 -66°; C3-C4-C6-C7 -176°; C4-C6-C7-C8 60°; C6-C7-C8-C9 -101°,0.010
4,C1-O2-C3-C4 178°; O2-C3-C4-Cl5 -172°; C3-C4-C6-C7 -76°; C4-C6-C7-C8 -61°; C6-C7-C8-C9 -77°,0.035
5,C1-O2-C3-C4 -177°; O2-C3-C4-Cl5 75°; C3-C4-C6-C7 -57°; C4-C6-C7-C8 -59°; C6-C7-C8-C9 120°,0.036

COC[C@H](Cl)CN:

conformer,shape,relative energy (eV)
1,C1-O2-C3-C4 178°; O2-C3-C4-Cl5 179°; C3-C4-C6-N7 56°; C4-C6-N7-H16 -66°,0.000
2,C1-O2-C3-C4 180°; O2-C3-C4-Cl5 -175°; C3-C4-C6-N7 -178°; C4-C6-N7-H16 -56°,0.004
3,C1-O2-C3-C4 79°; O2-C3-C4-Cl5 -179°; C3-C4-C6-N7 -174°; C4-C6-N7-H16 175°,0.036
4,C1-O2-C3-C4 178°; O2-C3-C4-Cl5 -177°; C3-C4-C6-N7 -75°; C4-C6-N7-H16 -69°; hydrogen bond N7-H···O2 2.21 Å,0.039
5,C1-O2-C3-C4 75°; O2-C3-C4-Cl5 173°; C3-C4-C6-N7 54°; C4-C6-N7-H16 -66°,0.041

COC[C@H](Cl)COC(F)(F)F:

conformer,shape,relative energy (eV)
1,C1-O2-C3-C4 -179°; O2-C3-C4-Cl5 -177°; C3-C4-C6-O7 55°; C4-C6-O7-C8 178°; C6-O7-C8-F9 -61°,0.000
2,C1-O2-C3-C4 -179°; O2-C3-C4-Cl5 69°; C3-C4-C6-O7 -62°; C4-C6-O7-C8 175°; C6-O7-C8-F9 180°,0.013
3,C1-O2-C3-C4 180°; O2-C3-C4-Cl5 -176°; C3-C4-C6-O7 -173°; C4-C6-O7-C8 -178°; C6-O7-C8-F9 -60°,0.018
4,C1-O2-C3-C4 -179°; O2-C3-C4-Cl5 67°; C3-C4-C6-O7 -58°; C4-C6-O7-C8 -99°; C6-O7-C8-F9 56°,0.024
5,C1-O2-C3-C4 177°; O2-C3-C4-Cl5 -178°; C3-C4-C6-O7 -179°; C4-C6-O7-C8 99°; C6-O7-C8-F9 62°,0.041